Calculated conformers (isolated molecules, atoms numbered as in the SMILES, hydrogens last, machine-learned potential, ±0.004 eV):

COCSCc1cccs1:

conformer	shape	ΔE (eV)
1	C1-O2-C3-S4 71°; O2-C3-S4-C5 63°; C3-S4-C5-C6 63°; S4-C5-C6-C7 68°	0.000
2	C1-O2-C3-S4 -63°; O2-C3-S4-C5 -59°; C3-S4-C5-C6 84°; S4-C5-C6-C7 -105°	0.029
3	C1-O2-C3-S4 -171°; O2-C3-S4-C5 62°; C3-S4-C5-C6 52°; S4-C5-C6-C7 -110°	0.035
4	C1-O2-C3-S4 -69°; O2-C3-S4-C5 -65°; C3-S4-C5-C6 169°; S4-C5-C6-C7 96°	0.041
5	C1-O2-C3-S4 -174°; O2-C3-S4-C5 62°; C3-S4-C5-C6 56°; S4-C5-C6-C7 70°	0.056

COc1ccc(CSCCc2ccccc2)cc1:

conformer	shape	ΔE (eV)
1	C1-O2-C3-C4 1°; C5-C6-C7-S8 126°; C6-C7-S8-C9 -56°; C7-S8-C9-C10 -90°; S8-C9-C10-C11 65°	0.000
2	C1-O2-C3-C4 1°; C5-C6-C7-S8 -118°; C6-C7-S8-C9 50°; C7-S8-C9-C10 66°; S8-C9-C10-C11 -178°	0.013
3	C1-O2-C3-C4 180°; C5-C6-C7-S8 -61°; C6-C7-S8-C9 -50°; C7-S8-C9-C10 -66°; S8-C9-C10-C11 177°	0.014
4	C1-O2-C3-C4 1°; C5-C6-C7-S8 61°; C6-C7-S8-C9 50°; C7-S8-C9-C10 66°; S8-C9-C10-C11 -178°	0.019
5	C1-O2-C3-C4 -178°; C5-C6-C7-S8 109°; C6-C7-S8-C9 -56°; C7-S8-C9-C10 94°; S8-C9-C10-C11 -180°	0.035

COc1ccc(CSCN)cc1:

conformer	shape	ΔE (eV)
1	C1-O2-C3-C4 0°; C5-C6-C7-S8 108°; C6-C7-S8-C9 -58°; C7-S8-C9-N10 85°; S8-C9-N10-H22 57°	0.000
2	C1-O2-C3-C4 -180°; C5-C6-C7-S8 60°; C6-C7-S8-C9 54°; C7-S8-C9-N10 64°; S8-C9-N10-H22 49°	0.002
3	C1-O2-C3-C4 1°; C5-C6-C7-S8 59°; C6-C7-S8-C9 55°; C7-S8-C9-N10 63°; S8-C9-N10-H22 49°	0.011
4	C1-O2-C3-C4 -1°; C5-C6-C7-S8 -105°; C6-C7-S8-C9 60°; C7-S8-C9-N10 62°; S8-C9-N10-H22 65°	0.026
5	C1-O2-C3-C4 180°; C5-C6-C7-S8 104°; C6-C7-S8-C9 -59°; C7-S8-C9-N10 -62°; S8-C9-N10-H22 -65°	0.031

COc1ccc(CSCc2ccc(C)cc2)cc1:

conformer	shape	ΔE (eV)
1	C1-O2-C3-C4 1°; C5-C6-C7-S8 -123°; C6-C7-S8-C9 58°; C7-S8-C9-C10 59°; S8-C9-C10-C11 -126°	0.000
2	C1-O2-C3-C4 -1°; C5-C6-C7-S8 -124°; C6-C7-S8-C9 60°; C7-S8-C9-C10 61°; S8-C9-C10-C11 -124°	0.000
3	C1-O2-C3-C4 180°; C5-C6-C7-S8 57°; C6-C7-S8-C9 61°; C7-S8-C9-C10 61°; S8-C9-C10-C11 56°	0.002
4	C1-O2-C3-C4 1°; C5-C6-C7-S8 57°; C6-C7-S8-C9 58°; C7-S8-C9-C10 58°; S8-C9-C10-C11 51°	0.007
5	C1-O2-C3-C4 0°; C5-C6-C7-S8 -56°; C6-C7-S8-C9 -62°; C7-S8-C9-C10 -61°; S8-C9-C10-C11 123°	0.007

COc1ccc(CSCc2ccccc2)cc1:

conformer	shape	ΔE (eV)
1	C1-O2-C3-C4 -1°; C5-C6-C7-S8 -125°; C6-C7-S8-C9 60°; C7-S8-C9-C10 61°; S8-C9-C10-C11 -124°	0.000
2	C1-O2-C3-C4 179°; C5-C6-C7-S8 123°; C6-C7-S8-C9 -61°; C7-S8-C9-C10 -62°; S8-C9-C10-C11 -57°	0.007
3	C1-O2-C3-C4 -176°; C5-C6-C7-S8 125°; C6-C7-S8-C9 -55°; C7-S8-C9-C10 83°; S8-C9-C10-C11 -125°	0.038
4	C1-O2-C3-C4 1°; C5-C6-C7-S8 -114°; C6-C7-S8-C9 60°; C7-S8-C9-C10 -177°; S8-C9-C10-C11 91°	0.079
5	C1-O2-C3-C4 -179°; C5-C6-C7-S8 -93°; C6-C7-S8-C9 -176°; C7-S8-C9-C10 60°; S8-C9-C10-C11 -116°	0.084

CP(C)CSCC1CC1:

conformer	shape	ΔE (eV)
1	C1-P2-C4-S5 74°; P2-C4-S5-C6 67°; C4-S5-C6-C7 63°; S5-C6-C7-C8 -94°	0.000
2	C1-P2-C4-S5 -175°; P2-C4-S5-C6 -66°; C4-S5-C6-C7 -60°; S5-C6-C7-C8 -73°	0.044
3	C1-P2-C4-S5 176°; P2-C4-S5-C6 73°; C4-S5-C6-C7 -173°; S5-C6-C7-C8 -80°	0.045
4	C1-P2-C4-S5 -50°; P2-C4-S5-C6 176°; C4-S5-C6-C7 68°; S5-C6-C7-C8 -93°	0.054
5	C1-P2-C4-S5 -50°; P2-C4-S5-C6 -178°; C4-S5-C6-C7 177°; S5-C6-C7-C8 82°	0.071